Enthalpies of homolysis (calculated, gas phase, 298.15 K, some bonds left out, ±0.6 kcal/mol):

CC(C)C1COC(OS(=O)(=O)O)C1

| bond | radicals formed | enthalpy of homolysis (kcal/mol) |
| --- | --- | --- |
| C-C | methyl radical, [CH3] + C[CH]C1COC(OS(=O)(=O)O)C1 | 88.8 |
| C-C | isopropyl radical, C[CH]C + O=S(=O)(O)OC1C[CH]CO1 | 87.4 |
| C-O | CC(C)C1C[CH]OC1 + [O]S(=O)(=O)O | 96.3 |
| O-S | CC(C)C1COC([O])C1 + O=[S](=O)O | 86.9 |
| O-S | CC(C)C1COC(O[S](=O)=O)C1 + hydroxyl radical, [OH] | 95.2 |
| C-H | [CH2]C(C)C1COC(OS(=O)(=O)O)C1 + hydrogen atom, [H] | 102.3 |
| C-H | C[C](C)C1COC(OS(=O)(=O)O)C1 + hydrogen atom, [H] | 98.1 |
| C-H | CC(C)[C]1COC(OS(=O)(=O)O)C1 + hydrogen atom, [H] | 97.9 |
| C-H | CC(C)C1[CH]OC(OS(=O)(=O)O)C1 + hydrogen atom, [H] | 97.0 |
| C-H | CC(C)C1CO[C](OS(=O)(=O)O)C1 + hydrogen atom, [H] | 103.3 |
| O-H | CC(C)C1COC(OS([O])(=O)=O)C1 + hydrogen atom, [H] | 111.9 |
| C-H | CC(C)C1[CH]C(OS(=O)(=O)O)OC1 + hydrogen atom, [H] | 100.4 |

O=C(OCF)c1cccc(Br)c1

| bond | radicals formed | enthalpy of homolysis (kcal/mol) |
| --- | --- | --- |
| C-O | O=[C]c1cccc(Br)c1 + [O]CF | 95.0 |
| C-O | [O]C(=O)c1cccc(Br)c1 + [CH2]F | 94.2 |
| C-F | [CH2]OC(=O)c1cccc(Br)c1 + fluorine atom, [F] | 114.5 |
| C-C | O=[C]OCF + Brc1c[c]ccc1 | 107.1 |
| C-Br | O=C(OCF)c1c[c]ccc1 + bromine atom, [Br] | 81.8 |
| C-H | O=C(O[CH]F)c1cccc(Br)c1 + hydrogen atom, [H] | 101.4 |
| C-H | O=C(OCF)c1[c]ccc(Br)c1 + hydrogen atom, [H] | 114.6 |
| C-H | O=C(OCF)c1c[c]cc(Br)c1 + hydrogen atom, [H] | 113.3 |
| C-H | O=C(OCF)c1cc[c]c(Br)c1 + hydrogen atom, [H] | 114.2 |
| C-H | O=C(OCF)c1[c]c(Br)ccc1 + hydrogen atom, [H] | 115.1 |

NC1CCC(Cl)CC1O

| bond | radicals formed | enthalpy of homolysis (kcal/mol) |
| --- | --- | --- |
| C-N | amino radical, [NH2] + OC1[CH]CCC(Cl)C1 | 89.9 |
| C-Cl | NC1CC[CH]CC1O + chlorine atom, [Cl] | 85.8 |
| C-O | NC1[CH]CC(Cl)CC1 + hydroxyl radical, [OH] | 98.8 |
| N-H | [NH]C1CCC(Cl)CC1O + hydrogen atom, [H] | 101.3 |
| C-H | N[C]1CCC(Cl)CC1O + hydrogen atom, [H] | 93.1 |
| C-H | NC1[CH]CC(Cl)CC1O + hydrogen atom, [H] | 100.0 |
| C-H | NC1C[CH]C(Cl)CC1O + hydrogen atom, [H] | 100.3 |
| C-H | NC1CC[C](Cl)CC1O + hydrogen atom, [H] | 96.8 |
| C-H | NC1CCC(Cl)[CH]C1O + hydrogen atom, [H] | 102.0 |
| C-H | NC1CCC(Cl)C[C]1O + hydrogen atom, [H] | 93.1 |
| O-H | NC1CCC(Cl)CC1[O] + hydrogen atom, [H] | 107.5 |

CCOC1(O)C(OC(=O)C2CCNCC2)CCCC1(Cl)[N+](=O)[O-]

| bond | radicals formed | enthalpy of homolysis (kcal/mol) |
| --- | --- | --- |
| C-C | methyl radical, [CH3] + [CH2]OC1(O)C(OC(=O)C2CCNCC2)CCCC1(Cl)[N+](=O)[O-] | 90.4 |
| C-O | ethyl radical, [CH2]C + [O]C1(O)C(OC(=O)C2CCNCC2)CCCC1(Cl)[N+](=O)[O-] | 88.1 |
| C-O | CCO[C]1C(OC(=O)C2CCNCC2)CCCC1(Cl)[N+](=O)[O-] + hydroxyl radical, [OH] | 99.9 |
| C-O | CCOC1(O)[CH]CCCC1(Cl)[N+](=O)[O-] + [O]C(=O)C1CCNCC1 | 85.6 |
| C-O | CCOC1(O)C([O])CCCC1(Cl)[N+](=O)[O-] + O=[C]C1CCNCC1 | 100.4 |
| C-C | CCOC1(O)C(O[C]=O)CCCC1(Cl)[N+](=O)[O-] + [CH]1CCNCC1 | 92.5 |
| C-Cl | CCOC1(O)[C]([N+](=O)[O-])CCCC1OC(=O)C1CCNCC1 + chlorine atom, [Cl] | 77.1 |
| C-H | [CH2]COC1(O)C(OC(=O)C2CCNCC2)CCCC1(Cl)[N+](=O)[O-] + hydrogen atom, [H] | 105.6 |
| C-H | C[CH]OC1(O)C(OC(=O)C2CCNCC2)CCCC1(Cl)[N+](=O)[O-] + hydrogen atom, [H] | 97.4 |
| O-H | CCOC1([O])C(OC(=O)C2CCNCC2)CCCC1(Cl)[N+](=O)[O-] + hydrogen atom, [H] | 111.8 |
| C-H | CCOC1(O)[C](OC(=O)C2CCNCC2)CCCC1(Cl)[N+](=O)[O-] + hydrogen atom, [H] | 102.2 |
| C-H | CCOC1(O)C(OC(=O)[C]2CCNCC2)CCCC1(Cl)[N+](=O)[O-] + hydrogen atom, [H] | 91.3 |
| C-H | CCOC1(O)C(OC(=O)C2[CH]CNCC2)CCCC1(Cl)[N+](=O)[O-] + hydrogen atom, [H] | 103.1 |
| C-H | CCOC1(O)C(OC(=O)C2C[CH]NCC2)CCCC1(Cl)[N+](=O)[O-] + hydrogen atom, [H] | 96.1 |
| N-H | CCOC1(O)C(OC(=O)C2CC[N]CC2)CCCC1(Cl)[N+](=O)[O-] + hydrogen atom, [H] | 96.3 |
| C-H | CCOC1(O)C(OC(=O)C2CCNCC2)[CH]CCC1(Cl)[N+](=O)[O-] + hydrogen atom, [H] | 103.4 |
| C-H | CCOC1(O)C(OC(=O)C2CCNCC2)C[CH]CC1(Cl)[N+](=O)[O-] + hydrogen atom, [H] | 102.2 |
| C-H | CCOC1(O)C(OC(=O)C2CCNCC2)CC[CH]C1(Cl)[N+](=O)[O-] + hydrogen atom, [H] | 98.6 |